## Computed bonds broken and formed (isolated molecules, 298.15 K, bond dissociation enthalpies in kJ/mol, machine-learned potential, ±3 kJ/mol)

CC(=O)Nc1ccc2nc(N(C)C)[nH]c2c1 + hydrogen chloride (Cl) -> CC(=O)Nc1cc2[nH]c(N(C)C)nc2cc1Cl + hydrogen ([H][H])
Broken: C-H in CC(=O)Nc1ccc2nc(N(C)C)[nH]c2c1 473.5, Cl-H in hydrogen chloride (Cl) 431.1
Formed: C-Cl in CC(=O)Nc1cc2[nH]c(N(C)C)nc2cc1Cl 411.1, H-H in hydrogen ([H][H]) 435.4
ΔH = 904.6 - 846.5 = 58.1 kJ/mol